**Calculated geometry (gas phase, Å, at the energy minimum)**

C(=C\Oc1ccccc1)/C=N/c1ccncc1, C14H12N2O

Rotational constants (GHz): 1.424, 0.155, 0.149

29
C14H12N2O
C -0.1671 -0.6701 0.0555
C -0.5845 -1.9409 0.1611
O -0.3777 -2.7898 1.1908
C 0.2917 -2.2801 2.2983
C -0.4261 -1.5941 3.2659
C 0.2405 -1.1328 4.3951
C 1.6052 -1.3597 4.5449
C 2.3066 -2.0518 3.5638
C 1.6502 -2.5166 2.4285
C -0.4933 0.0812 -1.1336
N -0.1449 1.3052 -1.2730
C -0.4753 1.9376 -2.4811
C -0.2404 1.3626 -3.7295
C -0.5830 2.0791 -4.8698
N -1.1321 3.2952 -4.8541
C -1.3390 3.8387 -3.6493
C -1.0208 3.2196 -2.4503
H 0.4040 -0.1794 0.8300
H -1.1544 -2.4233 -0.6213
H -1.4854 -1.4307 3.1292
H -0.3078 -0.5998 5.1585
H 2.1187 -1.0013 5.4250
H 3.3655 -2.2331 3.6803
H 2.1728 -3.0583 1.6536
H -1.0695 -0.4365 -1.9086
H 0.2254 0.3906 -3.8118
H -0.4044 1.6517 -5.8483
H -1.7788 4.8278 -3.6461
H -1.1963 3.7089 -1.5036

CC(C)CNC(=O)[C@H](Cl)CS(C)(=O)=O, C8H16ClNO3S

Rotational constants (GHz): 0.642, 0.393, 0.283

30
C8H16ClNO3S
C -0.1344 -1.2398 -2.3236
C -1.2231 -1.2859 -1.2605
C -2.4883 -1.9447 -1.7922
C -0.7576 -2.0376 -0.0161
N 0.4263 -1.4631 0.5974
C 0.3502 -0.3690 1.3709
O -0.6973 0.1707 1.6933
C 1.6899 0.1722 1.8593
Cl 2.0396 -0.5611 3.4542
C 1.6561 1.6777 2.0153
S 1.4355 2.4960 0.4294
C -0.2389 3.0451 0.4309
O 1.5752 1.4889 -0.5903
O 2.2855 3.6490 0.4145
H 0.1612 -2.2510 -2.6146
H 0.7452 -0.7013 -1.9729
H -0.4938 -0.7309 -3.2175
H -1.4574 -0.2637 -0.9530
H -2.8689 -1.4083 -2.6604
H -2.2849 -2.9726 -2.1000
H -3.2739 -1.9678 -1.0369
H -1.5466 -2.0400 0.7344
H -0.5273 -3.0729 -0.2731
H 1.3324 -1.7582 0.2825
H 2.4976 -0.1266 1.1977
H 0.8416 1.9728 2.6740
H 2.6007 2.0504 2.4047
H -0.8889 2.1938 0.6120
H -0.4022 3.4711 -0.5565
H -0.3536 3.8069 1.1970

C=CC/C=N/C(=O)CCc1ccccc1, C13H15NO

Rotational constants (GHz): 0.698, 0.559, 0.375

30
C13H15NO
C -1.6765 -3.2553 1.2067
C -1.1599 -2.6538 0.1373
C -1.9702 -1.8983 -0.8767
C -1.5719 -0.4568 -0.9068
N -1.1097 0.0932 -1.9562
C -0.7886 1.4636 -1.8775
O -1.6037 2.3114 -1.5953
C 0.6491 1.7911 -2.2102
C 1.3313 2.4149 -0.9853
C 1.2974 1.4819 0.1963
C 2.1302 0.3622 0.2390
C 2.0566 -0.5403 1.2929
C 1.1427 -0.3370 2.3229
C 0.3124 0.7767 2.2936
C 0.3904 1.6794 1.2363
H -2.7414 -3.2405 1.3989
H -1.0503 -3.7808 1.9129
H -0.0883 -2.6770 -0.0266
H -1.8355 -2.3108 -1.8762
H -3.0279 -1.9619 -0.6106
H -1.6677 0.1027 0.0274
H 0.6520 2.5007 -3.0378
H 1.1694 0.8875 -2.5223
H 0.8220 3.3448 -0.7356
H 2.3624 2.6581 -1.2439
H 2.8428 0.1982 -0.5601
H 2.7132 -1.3991 1.3134
H 1.0814 -1.0399 3.1416
H -0.3977 0.9443 3.0915
H -0.2641 2.5411 1.2105

C=CC/C=N\C(=O)CCc1ccccc1, C13H15NO

Rotational constants (GHz): 0.814, 0.503, 0.386

30
C13H15NO
C -1.8208 -1.4896 -0.9992
C -1.5894 -0.9240 -2.1825
C -0.9229 0.4131 -2.3427
C 0.3744 0.2577 -3.0870
N 1.5424 0.4737 -2.6409
C 1.7490 0.9643 -1.3446
O 1.6092 2.1333 -1.0649
C 2.2944 -0.0716 -0.3867
C 2.1856 0.3576 1.0749
C 0.7803 0.2455 1.6072
C 0.3529 -0.9367 2.2139
C -0.9450 -1.0657 2.6961
C -1.8413 -0.0094 2.5719
C -1.4283 1.1724 1.9656
C -0.1271 1.3004 1.4890
H -2.2958 -2.4578 -0.9290
H -1.5496 -0.9964 -0.0742
H -1.8713 -1.4424 -3.0926
H -0.7578 0.8746 -1.3701
H -1.5645 1.0787 -2.9267
H 0.3024 -0.1096 -4.1096
H 1.7822 -1.0197 -0.5632
H 3.3389 -0.2270 -0.6681
H 2.5388 1.3839 1.1650
H 2.8431 -0.2743 1.6724
H 1.0487 -1.7600 2.3189
H -1.2539 -1.9865 3.1712
H -2.8504 -0.1048 2.9471
H -2.1178 1.9995 1.8687
H 0.1938 2.2207 1.0201